Computed bond lengths and angles (isolated molecules, atoms numbered as in the SMILES, hydrogens last)

ONc1ccc2csnc2c1:

bond: length (Å)
O1-N2: 1.417
N2-C3: 1.410
C3:C4: 1.435
C4:C5: 1.360
C5:C6: 1.425
C6:C7: 1.385
C7:S8: 1.685
S8:N9: 1.630
N9:C10: 1.339
C10:C11: 1.423
C11:C3: 1.364
C10:C6: 1.434

angle: value (degrees)
O1-N2-C3: 112.2
N2-C3-C4: 114.9
N2-C3-C11: 123.2
C4-C3-C11: 121.8
C3-C4-C5: 121.3
C4-C5-C6: 118.8
C5-C6-C7: 130.5
C5-C6-C10: 119.6
C7-C6-C10: 109.9
C6-C7-S8: 108.3
C7-S8-N9: 97.4
S8-N9-C10: 108.5
N9-C10-C11: 123.6
N9-C10-C6: 115.8

CC(C)(C)[C@@H]1CCC[C@H](c2ccccc2)N1:

bond: length (Å)
C1-C2: 1.529
C2-C3: 1.531
C2-C4: 1.528
C2-C5: 1.545
C5-C6: 1.526
C6-C7: 1.524
C7-C8: 1.521
C8-C9: 1.526
C9-C10: 1.506
C10:C11: 1.396
C11:C12: 1.390
C12:C13: 1.392
C13:C14: 1.389
C14:C15: 1.392
C9-N16: 1.462
N16-C5: 1.463
C15:C10: 1.393

angle: value (degrees)
C1-C2-C3: 107.7
C1-C2-C4: 109.5
C1-C2-C5: 109.2
C3-C2-C4: 108.9
C3-C2-C5: 109.5
C4-C2-C5: 111.9
C2-C5-C6: 114.3
C2-C5-N16: 110.9
C6-C5-N16: 108.0
C5-C6-C7: 110.8
C6-C7-C8: 110.4
C7-C8-C9: 110.2
C8-C9-C10: 111.4
C8-C9-N16: 109.0

C#CCCOC(=S)CNC(C)=O:

bond: length (Å)
C1#C2: 1.205
C2-C3: 1.460
C3-C4: 1.517
C4-O5: 1.435
O5-C6: 1.328
C6=S7: 1.627
C6-C8: 1.516
C8-N9: 1.432
N9-C10: 1.373
C10-C11: 1.506
C10=O12: 1.215

angle: value (degrees)
C1-C2-C3: 178.2
C2-C3-C4: 110.3
C3-C4-O5: 106.2
C4-O5-C6: 118.2
O5-C6-S7: 126.1
O5-C6-C8: 108.6
S7-C6-C8: 125.4
C6-C8-N9: 114.3
C8-N9-C10: 119.1
N9-C10-C11: 114.9
N9-C10-O12: 122.2
C11-C10-O12: 122.9

c1nnoc1OCc1nnsn1:

bond: length (Å)
C1:N2: 1.365
N2:N3: 1.240
N3:O4: 1.514
O4:C5: 1.312
C5-O6: 1.327
O6-C7: 1.421
C7-C8: 1.499
C8:N9: 1.367
N9:N10: 1.295
N10:S11: 1.652
S11:N12: 1.618
C5:C1: 1.364
N12:C8: 1.314

angle: value (degrees)
N2-C1-C5: 105.7
C1-N2-N3: 113.1
N2-N3-O4: 106.2
N3-O4-C5: 103.9
O4-C5-O6: 120.5
O4-C5-C1: 111.1
O6-C5-C1: 128.4
C5-O6-C7: 116.3
O6-C7-C8: 112.0
C7-C8-N9: 118.7
C7-C8-N12: 123.6
N9-C8-N12: 117.7
C8-N9-N10: 111.1
N9-N10-S11: 109.0

CC#CC[SiH2]C(C)(C)C:

bond: length (Å)
C1-C2: 1.460
C2#C3: 1.207
C3-C4: 1.458
C4-Si5: 1.887
Si5-C6: 1.884
C6-C7: 1.532
C6-C8: 1.531
C6-C9: 1.531

angle: value (degrees)
C1-C2-C3: 179.4
C2-C3-C4: 177.1
C3-C4-Si5: 112.4
C4-Si5-C6: 113.6
Si5-C6-C7: 107.9
Si5-C6-C8: 109.7
Si5-C6-C9: 111.6
C7-C6-C8: 109.2
C7-C6-C9: 109.0
C8-C6-C9: 109.4

c1nc2c([nH]1)[C@@H]1CCC[C@H]1CC2:

bond: length (Å)
C1:N2: 1.312
N2:C3: 1.379
C3:C4: 1.367
C4:N5: 1.376
C4-C6: 1.482
C6-C7: 1.526
C7-C8: 1.552
C8-C9: 1.552
C9-C10: 1.523
C10-C11: 1.520
C11-C12: 1.539
N5:C1: 1.363
C10-C6: 1.530
C12-C3: 1.496

angle: value (degrees)
N2-C1-N5: 112.1
C1-N2-C3: 105.0
N2-C3-C4: 110.6
N2-C3-C12: 125.3
C4-C3-C12: 124.1
C3-C4-N5: 105.4
C3-C4-C6: 124.5
N5-C4-C6: 130.1
C4-N5-C1: 106.9
C4-C6-C7: 121.6
C4-C6-C10: 107.3
C7-C6-C10: 101.9
C6-C7-C8: 103.1
C7-C8-C9: 106.2